Tautomers, calculated (gas phase, 298.15 K, machine-learned potential, ±2 kJ/mol)

tautomer A	tautomer B	ΔH (A to B) (kJ/mol)	ΔG (A to B) (kJ/mol)
COC(=O)C1CCCC(Br)C1	COC(O)=C1CCCC(Br)C1	114	111